**Bonds broken and formed (computed, isolated molecules, 298.15 K, bond dissociation enthalpies in kcal/mol, machine-learned potential, ±0.5 kcal/mol)**

CC(=O)CCC(C)=S + O (water) → CC(=O)CO + CC(C)=S: ΔH 12.4 kcal/mol
  broken: C-C in CC(=O)CCC(C)=S 68.5, O-H in O (water) 118.6
  formed: C-O in CC(=O)CO 90.4, C-H in CC(C)=S 84.3

N#Cc1ccncc1O + N (ammonia) → NO (hydroxylamine) + N#Cc1ccncc1: ΔH 42.8 kcal/mol
  broken: O-C in N#Cc1ccncc1O 114.2, N-H in N (ammonia) 107.2
  formed: O-N in NO (hydroxylamine) 63.6, C-H in N#Cc1ccncc1 115.0

N#CCC(=O)CCC=O + OO (hydrogen peroxide) → N#CO + O=CCCC(=O)CO: ΔH -44.5 kcal/mol
  broken: C-C in N#CCC(=O)CCC=O 113.5, O-O in OO (hydrogen peroxide) 50.1
  formed: C-O in N#CO 117.6, C-O in O=CCCC(=O)CO 90.5

C#CC1CN1CCO + N (ammonia) → C#CN (aminoacetylene) + OCCN1CC1: ΔH 11.2 kcal/mol
  broken: C-C in C#CC1CN1CCO 129.6, N-H in N (ammonia) 107.2
  formed: C-N in C#CN (aminoacetylene) 120.8, C-H in OCCN1CC1 104.8

C1CC(C2CCC2)C1 (cyclobutylcyclobutane) + F (hydrogen fluoride) → FC1CCC1 (fluorocyclobutane) + C1CCC1 (cyclobutane): ΔH 10.9 kcal/mol
  broken: C-C in C1CC(C2CCC2)C1 (cyclobutylcyclobutane) 91.1, F-H in F (hydrogen fluoride) 136.3
  formed: C-F in FC1CCC1 (fluorocyclobutane) 116.7, C-H in C1CCC1 (cyclobutane) 99.8